# Heats of reaction (calculated, gas phase, 298.15 K, ±3 kJ/mol)

reaction: ΔH (kJ/mol) | Gibbs energy of reaction (kJ/mol) | log10 K
CCC(O)CNC(C)=O -> CCC(=O)CNC(C)=O + hydrogen ([H][H]): 60 | 19 | -3.3
CCC(O)CNC(C)=O + chlorine (ClCl) -> CC(=O)NCC(O)C(C)Cl + hydrogen chloride (Cl): -128 | -127 | 22.3
CCC(O)CNC(C)=O + chlorine (ClCl) -> CCC(O)C(Cl)NC(C)=O + hydrogen chloride (Cl): -132 | -132 | 23.0
CCC(O)CNC(C)=O + water (O) -> acetic acid (CC(=O)O) + CCC(O)CN: 23 | 16 | -2.9
CSC1OC1C + water (O) -> CSC(O)C(C)O: -99 | -52 | 9.1
CSC1OC1C + chlorine (ClCl) -> CSC1(Cl)OC1C + hydrogen chloride (Cl): -124 | -121 | 21.1
CSC1OC1C + hydrogen peroxide (OO) -> CC1OC1S(C)=O + water (O): -210 | -202 | 35.4
CSC1OC1C + chlorine (ClCl) -> CSC1OC1(C)Cl + hydrogen chloride (Cl): -131 | -128 | 22.4
COCCOCC(=O)O + chlorine (ClCl) -> COCC(Cl)OCC(=O)O + hydrogen chloride (Cl): -135 | -133 | 23.3
COCCOCC(=O)O + methane (C) -> CCOCCOC + formic acid (O=CO): 35 | 22 | -3.8
COCCOCC(=O)O + methanol (CO) -> COCCOCC(=O)OC + water (O): -12 | -9 | 1.5
COCCOCC(=O)O -> COCCOC + carbon dioxide (O=C=O): -21 | -68 | 11.9
Fc1ncccc1S + chlorine (ClCl) -> Fc1nc(Cl)ccc1S + hydrogen chloride (Cl): -123 | -121 | 21.1
Fc1ncccc1S + nitric acid (O[N+](=O)[O-]) -> O=[N+]([O-])c1ccc(S)c(F)n1 + water (O): -114 | -108 | 18.8
Fc1ncccc1S + nitric acid (O[N+](=O)[O-]) -> O=[N+]([O-])c1cnc(F)c(S)c1 + water (O): -113 | -107 | 18.7
Fc1ncccc1S + chlorine (ClCl) -> Fc1ncc(Cl)cc1S + hydrogen chloride (Cl): -114 | -112 | 19.7
O=C1CCC1CF + methylamine (CN) -> CN=C1CCC1CF + water (O): -6 | -1 | 0.1
O=C1CCC1CF + hydroxylamine (NO) -> ON=C1CCC1CF + water (O): -35 | -28 | 4.9
O=C1CCC1CF + chlorine (ClCl) -> O=C1CC(Cl)C1CF + hydrogen chloride (Cl): -117 | -116 | 20.3
O=C1CCC1CF + chlorine (ClCl) -> O=C1CCC1C(F)Cl + hydrogen chloride (Cl): -129 | -127 | 22.2
CN(C)C1CCCC1F + chlorine (ClCl) -> CN(C)C1C(F)CCC1Cl + hydrogen chloride (Cl): -130 | -126 | 22.1
CN(C)C1CCCC1F + chlorine (ClCl) -> CN(C)C1CCCC1(F)Cl + hydrogen chloride (Cl): -134 | -130 | 22.8
N#CC1CCCC(N)O1 + chlorine (ClCl) -> N#CC1OC(N)CCC1Cl + hydrogen chloride (Cl): -121 | -118 | 20.8
N#CC1CCCC(N)O1 + water (O) -> NC(=O)C1CCCC(N)O1: -91 | -45 | 7.8
N#CC1CCCC(N)O1 + chlorine (ClCl) -> N#CC1(Cl)CCCC(N)O1 + hydrogen chloride (Cl): -120 | -117 | 20.5
N#CC1CCCC(N)O1 + methane (C) -> hydrogen cyanide (C#N) + CC1CCCC(N)O1: 21 | 19 | -3.3
CSC=CCC#N + hydrogen peroxide (OO) -> CS(=O)C=CCC#N + water (O): -214 | -206 | 36.1
CSC=CCC#N + bromine (BrBr) -> CSC(Br)C(Br)CC#N: -106 | -56 | 9.8
CSC=CCC#N + chlorine (ClCl) -> N#CCC=CSCCl + hydrogen chloride (Cl): -111 | -107 | 18.8
CSC=CCC#N + hydrogen bromide (Br) -> CSCC(Br)CC#N: -67 | -21 | 3.6